# Conformers, computed (isolated molecules, atoms numbered as in the SMILES, hydrogens last, ±0.4 kJ/mol)

## O=C(O)[C@@H]1CO[C@@H]2CCN[C@@H](CCc3ccccc3)[C@H]21

conformer	shape	ΔE (kJ/mol)
1	O1-C2-O3-H21 1°; O1-C2-C4-C5 21°; N10-C11-C12-C13 -58°; C11-C12-C13-C14 -59°; C12-C13-C14-C15 -70°; O6 on C7 equatorial; C12 on C11 axial; C4 on C20 equatorial	0.0
2	O1-C2-O3-H21 -1°; O1-C2-C4-C5 91°; N10-C11-C12-C13 -55°; C11-C12-C13-C14 -60°; C12-C13-C14-C15 -76°; O6 on C7 equatorial; C12 on C11 axial; C4 on C20 equatorial	2.3
3	O1-C2-O3-H21 0°; O1-C2-C4-C5 -124°; N10-C11-C12-C13 -56°; C11-C12-C13-C14 -59°; C12-C13-C14-C15 -73°; O6 on C7 equatorial; C12 on C11 axial; C4 on C20 equatorial	4.0
4	O1-C2-O3-H21 -1°; O1-C2-C4-C5 110°; N10-C11-C12-C13 -62°; C11-C12-C13-C14 179°; C12-C13-C14-C15 -90°; O6 on C7 equatorial; C12 on C11 axial; C4 on C20 equatorial	4.6
5	O1-C2-O3-H21 -1°; O1-C2-C4-C5 115°; N10-C11-C12-C13 -71°; C11-C12-C13-C14 69°; C12-C13-C14-C15 63°; O6 on C7 equatorial; C12 on C11 axial; C4 on C20 equatorial	7.1

## O=C(O)[C@@H]1CO[C@@H]2CCN[C@H](CCc3ccccc3)[C@H]21

conformer	shape	ΔE (kJ/mol)
1	O1-C2-O3-H21 -1°; O1-C2-C4-C5 82°; N10-C11-C12-C13 59°; C11-C12-C13-C14 60°; C12-C13-C14-C15 -100°; O6 on C7 equatorial; C12 on C11 equatorial; C4 on C20 equatorial	0.0
2	O1-C2-O3-H21 -10°; O1-C2-C4-C5 -137°; N10-C11-C12-C13 -43°; C11-C12-C13-C14 -75°; C12-C13-C14-C15 101°; O6 on C7 equatorial; C12 on C11 equatorial; C4 on C20 equatorial	3.8
3	O1-C2-O3-H21 1°; O1-C2-C4-C5 57°; N10-C11-C12-C13 62°; C11-C12-C13-C14 -179°; C12-C13-C14-C15 91°; O6 on C7 equatorial; C12 on C11 equatorial; C4 on C20 equatorial	4.9
4	O1-C2-O3-H21 -1°; O1-C2-C4-C5 95°; N10-C11-C12-C13 162°; C11-C12-C13-C14 -54°; C12-C13-C14-C15 -52°; O6 on C7 equatorial; C12 on C11 equatorial; C4 on C20 equatorial	6.7
5	O1-C2-O3-H21 1°; O1-C2-C4-C5 -131°; N10-C11-C12-C13 -74°; C11-C12-C13-C14 63°; C12-C13-C14-C15 -115°; O6 on C7 equatorial; C12 on C11 equatorial; C4 on C20 equatorial	6.9

## O=C(O)[C@@H]1COC[C@H](C(=O)Oc2ccnnc2)C1

conformer	shape	ΔE (kJ/mol)
1	O1-C2-O3-H19 -1°; O1-C2-C4-C5 120°; C7-C8-C9-O10 1°; C8-C9-O11-C12 176°; C9-O11-C12-C13 -44°; C2 on C4 axial; C9 on C8 axial	0.0
2	O1-C2-O3-H19 0°; O1-C2-C4-C5 111°; C7-C8-C9-O10 -9°; C8-C9-O11-C12 179°; C9-O11-C12-C13 44°; C2 on C4 equatorial; C9 on C8 equatorial	3.1
3	O1-C2-O3-H19 0°; O1-C2-C4-C5 6°; C7-C8-C9-O10 -108°; C8-C9-O11-C12 -177°; C9-O11-C12-C13 43°; C2 on C4 equatorial; C9 on C8 equatorial	3.4
4	O1-C2-O3-H19 -2°; O1-C2-C4-C5 132°; C7-C8-C9-O10 -2°; C8-C9-O11-C12 178°; C9-O11-C12-C13 -104°; C2 on C4 axial; C9 on C8 axial	4.4
5	O1-C2-O3-H19 1°; O1-C2-C4-C5 6°; C7-C8-C9-O10 -112°; C8-C9-O11-C12 -178°; C9-O11-C12-C13 -131°; C2 on C4 equatorial; C9 on C8 equatorial	5.1

## O=C(O)[C@@H]1COC[C@H](F)C1

conformer	shape	ΔE (kJ/mol)
1	O1-C2-O3-H11 0°; O1-C2-C4-C5 111°; C2 on C4 equatorial; F9 on C8 equatorial	0.0
2	O1-C2-O3-H11 0°; O1-C2-C4-C5 9°; C2 on C4 equatorial; F9 on C8 equatorial	0.0
3	O1-C2-O3-H11 -1°; O1-C2-C4-C5 -135°; C2 on C4 equatorial; F9 on C8 equatorial	3.7
4	O1-C2-O3-H11 2°; O1-C2-C4-C5 -18°; C2 on C4 axial; F9 on C8 axial	6.5
5	O1-C2-O3-H11 -171°; O1-C2-C4-C5 -153°; C2 on C4 axial; F9 on C8 axial; hydrogen bond O3-H···O6 1.90 Å	10.0

## O=C(O)[C@@H]1COCC[C@@H]1/C(=C/c1ccccc1)NO

conformer	shape	ΔE (kJ/mol)
1	O1-C2-O3-H20 -178°; O1-C2-C4-C5 -151°; C8-C9-C10-C11 -8°; C10-C11-C12-C13 53°; C9-C10-N18-O19 61°; C2 on C4 axial; C10 on C9 equatorial; hydrogen bond O3-H···O6 1.85 Å; hydrogen bond O19-H···O1 1.95 Å	0.0
2	O1-C2-O3-H20 -1°; O1-C2-C4-C5 110°; C8-C9-C10-C11 -10°; C10-C11-C12-C13 134°; C9-C10-N18-O19 -68°; C2 on C4 axial; C10 on C9 equatorial	0.3
3	O1-C2-O3-H20 -2°; O1-C2-C4-C5 109°; C8-C9-C10-C11 -3°; C10-C11-C12-C13 -139°; C9-C10-N18-O19 -50°; C2 on C4 axial; C10 on C9 equatorial	1.2
4	O1-C2-O3-H20 -1°; O1-C2-C4-C5 104°; C8-C9-C10-C11 -22°; C10-C11-C12-C13 150°; C9-C10-N18-O19 126°; C2 on C4 axial; C10 on C9 equatorial	11.6
5	O1-C2-O3-H20 176°; O1-C2-C4-C5 78°; C8-C9-C10-C11 104°; C10-C11-C12-C13 41°; C9-C10-N18-O19 76°; C2 on C4 axial; C10 on C9 equatorial; hydrogen bond O19-H···O1 1.91 Å	17.4

## O=C(O)[C@@H]1COCC[C@H]1/C(=C/c1ccccc1)NO

conformer	shape	ΔE (kJ/mol)
1	O1-C2-O3-H20 3°; O1-C2-C4-C5 69°; C8-C9-C10-C11 8°; C10-C11-C12-C13 46°; C9-C10-N18-O19 68°; C2 on C4 equatorial; C10 on C9 equatorial; hydrogen bond O19-H···O1 1.95 Å	0.0
2	O1-C2-O3-H20 2°; O1-C2-C4-C5 65°; C8-C9-C10-C11 -45°; C10-C11-C12-C13 143°; C9-C10-N18-O19 -84°; C2 on C4 equatorial; C10 on C9 equatorial	19.2
3	O1-C2-O3-H20 1°; O1-C2-C4-C5 77°; C8-C9-C10-C11 100°; C10-C11-C12-C13 149°; C9-C10-N18-O19 129°; C2 on C4 equatorial; C10 on C9 equatorial	21.9
4	O1-C2-O3-H20 0°; O1-C2-C4-C5 -42°; C8-C9-C10-C11 2°; C10-C11-C12-C13 -135°; C9-C10-N18-O19 66°; C2 on C4 axial; C10 on C9 axial	27.7